## Bond lengths and angles, computed (gas phase, atoms numbered as in the SMILES, hydrogens last)

### O=C(Nc1cnccn1)Nc1ccon1

{"bond": "O1=C2", "length_angstrom": 1.214}
{"bond": "C2-N3", "length_angstrom": 1.398}
{"bond": "N3-C4", "length_angstrom": 1.382}
{"bond": "C4:C5", "length_angstrom": 1.410}
{"bond": "C5:N6", "length_angstrom": 1.317}
{"bond": "N6:C7", "length_angstrom": 1.344}
{"bond": "C7:C8", "length_angstrom": 1.379}
{"bond": "C8:N9", "length_angstrom": 1.341}
{"bond": "C2-N10", "length_angstrom": 1.358}
{"bond": "N10-C11", "length_angstrom": 1.384}
{"bond": "C11:C12", "length_angstrom": 1.423}
{"bond": "C12:C13", "length_angstrom": 1.352}
{"bond": "C13:O14", "length_angstrom": 1.340}
{"bond": "O14:N15", "length_angstrom": 1.391}
{"bond": "N9:C4", "length_angstrom": 1.325}
{"bond": "N15:C11", "length_angstrom": 1.312}

{"angle": "O1-C2-N3", "value_degrees": 119.1}
{"angle": "O1-C2-N10", "value_degrees": 125.7}
{"angle": "N3-C2-N10", "value_degrees": 115.3}
{"angle": "C2-N3-C4", "value_degrees": 132.0}
{"angle": "N3-C4-C5", "value_degrees": 118.6}
{"angle": "N3-C4-N9", "value_degrees": 120.4}
{"angle": "C5-C4-N9", "value_degrees": 121.1}
{"angle": "C4-C5-N6", "value_degrees": 122.0}
{"angle": "C5-N6-C7", "value_degrees": 116.8}
{"angle": "N6-C7-C8", "value_degrees": 121.3}
{"angle": "C7-C8-N9", "value_degrees": 122.2}
{"angle": "C8-N9-C4", "value_degrees": 116.6}
{"angle": "C2-N10-C11", "value_degrees": 123.7}
{"angle": "N10-C11-C12", "value_degrees": 129.8}

### C#CCCCCS

{"bond": "C1#C2", "length_angstrom": 1.206}
{"bond": "C2-C3", "length_angstrom": 1.462}
{"bond": "C3-C4", "length_angstrom": 1.532}
{"bond": "C4-C5", "length_angstrom": 1.524}
{"bond": "C5-C6", "length_angstrom": 1.522}
{"bond": "C6-S7", "length_angstrom": 1.816}

{"angle": "C1-C2-C3", "value_degrees": 178.4}
{"angle": "C2-C3-C4", "value_degrees": 112.9}
{"angle": "C3-C4-C5", "value_degrees": 113.7}
{"angle": "C4-C5-C6", "value_degrees": 114.9}
{"angle": "C5-C6-S7", "value_degrees": 114.7}

### [C-]#[N+]Cc1ccc([N+](=O)[O-])cc1

{"bond": "C1#N2", "length_angstrom": 1.170}
{"bond": "N2-C3", "length_angstrom": 1.419}
{"bond": "C3-C4", "length_angstrom": 1.511}
{"bond": "C4:C5", "length_angstrom": 1.396}
{"bond": "C5:C6", "length_angstrom": 1.385}
{"bond": "C6:C7", "length_angstrom": 1.387}
{"bond": "C7-N8", "length_angstrom": 1.469}
{"bond": "N8=O9", "length_angstrom": 1.222}
{"bond": "N8-O10", "length_angstrom": 1.221}
{"bond": "C7:C11", "length_angstrom": 1.383}
{"bond": "C11:C12", "length_angstrom": 1.391}
{"bond": "C12:C4", "length_angstrom": 1.389}

{"angle": "C1-N2-C3", "value_degrees": 178.6}
{"angle": "N2-C3-C4", "value_degrees": 113.1}
{"angle": "C3-C4-C5", "value_degrees": 117.7}
{"angle": "C3-C4-C12", "value_degrees": 122.5}
{"angle": "C5-C4-C12", "value_degrees": 119.8}
{"angle": "C4-C5-C6", "value_degrees": 120.6}
{"angle": "C5-C6-C7", "value_degrees": 118.3}
{"angle": "C6-C7-N8", "value_degrees": 118.8}
{"angle": "C6-C7-C11", "value_degrees": 122.3}
{"angle": "N8-C7-C11", "value_degrees": 118.9}
{"angle": "C7-N8-O9", "value_degrees": 117.5}
{"angle": "C7-N8-O10", "value_degrees": 117.6}
{"angle": "O9-N8-O10", "value_degrees": 124.9}
{"angle": "C7-C11-C12", "value_degrees": 118.7}